**Deprotonation enthalpies, computed (isolated molecules, 298.15 K, ±0.4 kcal/mol)**

O=CCC(C=O)CCl:

ion formed: atom; deprotonation enthalpy (kcal/mol)
O=C[CH-]C(C=O)CCl: C; 349.0

O=CCC(O)C=O:

O=C[CH-]C(O)C=O: C; 344.2
O=CC[C-](O)C=O: C; 350.5
O=CCC([O-])C=O: O; 356.9

O=CCCB(O)O:

O=C[CH-]CB(O)O: C; 347.2
O=CCCB([O-])O: O; 352.4